Isomers (calculated, isolated molecules, 298.15 K)

C6H11NO2S (±0.009 eV)

| isomer | ΔH relative to the lowest isomer listed (eV) |
| --- | --- |
| CC/C=C/C=N\S(C)(=O)=O | 0.050 |
| CC/C=C\C=N\S(C)(=O)=O | 0.037 |
| CC/C=C\C=N/S(C)(=O)=O | 0.177 |
| CC/C=C/C=N/S(C)(=O)=O | 0.000 |

C14H15FO (±0.011 eV)

| isomer | ΔH relative to the lowest isomer listed (eV) |
| --- | --- |
| C=CO[C@@H](/C=C/C1CC1)c1ccc(F)cc1 | 0.000 |
| C=CO[C@@H](/C=C\C1CC1)c1ccc(F)cc1 | 0.009 |

C6H7BrO3 (±0.009 eV)

| isomer | ΔH relative to the lowest isomer listed (eV) |
| --- | --- |
| CC(=O)[C@@H]1C[C@H](Br)OC1=O | 0.064 |
| CC(=O)[C@@H]1C[C@@H](Br)OC1=O | 0.000 |

C13H17N3O5S (±0.014 eV)

| isomer | ΔH relative to the lowest isomer listed (eV) |
| --- | --- |
| CO[C@@]1(C(=O)Oc2ncccn2)CCSC[C@](C)([N+](=O)[O-])C1 | 0.148 |
| CO[C@@]1(C(=O)Oc2ncccn2)CCSC[C@@](C)([N+](=O)[O-])C1 | 0.000 |

C11H8FN (±0.02 eV)

| isomer | ΔH relative to the lowest isomer listed (eV) |
| --- | --- |
| N#Cc1ccc([C@@H]2C=C(F)C2)cc1 | 1.747 |
| Fc1ccc(-c2ccccc2)nc1 | 0.187 |
| Fc1ncccc1-c1ccccc1 | 0.000 |
| C=Cc1ccc2ccc(F)nc2c1 | 0.195 |
| N#CCC1=C[C@@H]1c1ccc(F)cc1 | 2.792 |
| N#Cc1ccc(C=C=CCF)cc1 | 1.949 |

C11H17N3O (±0.011 eV)

| isomer | ΔH relative to the lowest isomer listed (eV) |
| --- | --- |
| O[C@@H](c1ccnnc1)[C@H]1CCCCCN1 | 0.043 |
| O[C@@H](c1ccnnc1)[C@@H]1CCCCCN1 | 0.000 |

C11H6N4O2 (±0.03 eV)

| isomer | ΔH relative to the lowest isomer listed (eV) |
| --- | --- |
| O=C(O)c1cccc2nc3cnnnc3cc12 | 0.000 |
| N#Cc1ccc(-c2nccc([N+](=O)[O-])n2)cc1 | 1.764 |

C15H21N3O4 (±0.014 eV)

| isomer | ΔH relative to the lowest isomer listed (eV) |
| --- | --- |
| COCN1[C@@H](/C=C\N)C[C@@H](Oc2ccncc2)O[C@H]1C(C)=O | 0.057 |
| COCN1[C@@H](C(C)=O)O[C@@H](Oc2ccncc2)C[C@@H]1/C=C/N | 0.257 |
| COCN1[C@@H](/C=C\N)C[C@H](Oc2ccncc2)O[C@H]1C(C)=O | 0.000 |
| COCN1[C@@H](C(C)=O)O[C@@H](Oc2ccncc2)C[C@@H]1/C=C\N | 0.096 |